Heats of reaction, calculated (isolated molecules, 298.15 K, ±0.7 kcal/mol)

reaction                                                                                                 type                                                 heat of reaction (kcal/mol)
C=CCc1ccc(C=O)o1 + bromine, BrBr = O=Cc1ccc(CC(Br)CBr)o1                                                 addition of bromine to the C=C bond                  -29.5
C=CCc1ccc(C=O)o1 + chlorine, ClCl = C=CCc1cc(Cl)c(C=O)o1 + hydrogen chloride, Cl                         chlorination of the aromatic ring                    -25.2
C=CCc1ccc(C=O)o1 + water, O = CC(O)Cc1ccc(C=O)o1                                                         addition of water to the C=C bond                    -13.5
C=CCc1ccc(C=O)o1 + 1,3-butadiene, C=CC=C = O=Cc1ccc(CC2CC=CCC2)o1                                        Diels-Alder reaction with 1,3-butadiene              -40.9
C=CCc1ccc(C=O)o1 + hydroxylamine, NO = C=CCc1ccc(C=NO)o1 + water, O                                      oxime formation                                      -13.4
C=CCc1ccc(C=O)o1 + hydrogen bromide, Br = CC(Br)Cc1ccc(C=O)o1                                            addition of hydrogen bromide to the C=C bond         -19.6
C=CCc1ccc(C=O)o1 + water, O = C=CCc1ccc(C(O)O)o1                                                         hydration of the carbonyl group                      -2.3
C=CCc1ccc(C=O)o1 + methane, C = ethylene, C=C + CCc1ccc(C=O)o1                                           exchange of groups with methane                      4.4
CSC1CN(S)CCO1 + hydrogen peroxide, OO = CS(=O)C1CN(S)CCO1 + water, O                                     oxidation of the sulfur atom with hydrogen peroxide  -50.3
CSC1CN(S)CCO1 + chlorine, ClCl = CSC1CN(S)CC(Cl)O1 + hydrogen chloride, Cl                               chlorination of a saturated carbon                   -29.7
COc1cccc(OCN(C)C)c1 + nitric acid, O[N+](=O)[O-] = COc1cccc(OCN(C)C)c1[N+](=O)[O-] + water, O            nitration of the aromatic ring with nitric acid      -23.6
COc1cccc(OCN(C)C)c1 + nitric acid, O[N+](=O)[O-] = COc1ccc([N+](=O)[O-])c(OCN(C)C)c1 + water, O          nitration of the aromatic ring with nitric acid      -26.9
COc1cccc(OCN(C)C)c1 + chlorine, ClCl = CN(C)COc1cccc(OCCl)c1 + hydrogen chloride, Cl                     chlorination of a saturated carbon                   -29.9
COc1cccc(OCN(C)C)c1 + chlorine, ClCl = COc1cccc(OCN(C)CCl)c1 + hydrogen chloride, Cl                     chlorination of a saturated carbon                   -32.4
COc1cccc(OCN(C)C)c1 + chlorine, ClCl = COc1ccc(Cl)c(OCN(C)C)c1 + hydrogen chloride, Cl                   chlorination of the aromatic ring                    -27.9
COc1cccc(OCN(C)C)c1 + chlorine, ClCl = COc1cc(OCN(C)C)ccc1Cl + hydrogen chloride, Cl                     chlorination of the aromatic ring                    -27.4
CC(=O)CCC(S)CN + chlorine, ClCl = CC(=O)CCC(S)C(N)Cl + hydrogen chloride, Cl                             chlorination of a saturated carbon                   -34.7
CC(=O)CCC(S)CN + hydrogen, [H][H] = CC(O)CCC(S)CN                                                        hydrogenation of the C=O bond                        -11.9
CC(=O)CCC(S)CN + methane, C = ethane, CC + NCC(S)CCC=O                                                   exchange of groups with methane                      11.1
CC(=O)CCC(S)CN + methanol, CO = COC(C)(O)CCC(S)CN                                                        addition of methanol to the carbonyl group           -6.5
CC(=O)CCC(S)CN + methane, C = CC(=O)CCC(C)S + methylamine, CN                                            exchange of groups with methane                      5.5
CC(=O)CCC(S)CN + methylamine, CN = CN=C(C)CCC(S)CN + water, O                                            imine formation with methylamine                     0.9
CC(=O)CCC(S)CN + hydroxylamine, NO = CC(CCC(S)CN)=NO + water, O                                          oxime formation                                      -8.6
CC(=O)CCC(S)CN + hydrogen cyanide, C#N = CC(O)(C#N)CCC(S)CN                                              addition of hydrogen cyanide to the carbonyl group   -9.4
CNC1(C(=O)c2ccsn2)CNCNC1 + nitric acid, O[N+](=O)[O-] = CNC1(C(=O)c2nscc2[N+](=O)[O-])CNCNC1 + water, O  nitration of the aromatic ring with nitric acid      -19.1
CNC1(C(=O)c2ccsn2)CNCNC1 + chlorine, ClCl = CNC1(C(=O)c2ccsn2)CNC(Cl)NC1 + hydrogen chloride, Cl         chlorination of a saturated carbon                   -35.3
CNC1(C(=O)c2ccsn2)CNCNC1 + chlorine, ClCl = CNC1(C(=O)c2ccsn2)CNCNC1Cl + hydrogen chloride, Cl           chlorination of a saturated carbon                   -28.9
CNC1(C(=O)c2ccsn2)CNCNC1 + chlorine, ClCl = CNC1(C(=O)c2nscc2Cl)CNCNC1 + hydrogen chloride, Cl           chlorination of the aromatic ring                    -20.7
CNC1(C(=O)c2ccsn2)CNCNC1 + hydrogen cyanide, C#N = CNC1(C(O)(C#N)c2ccsn2)CNCNC1                          addition of hydrogen cyanide to the carbonyl group   -7.3
CNC1(C(=O)c2ccsn2)CNCNC1 + hydroxylamine, NO = CNC1(C(=NO)c2ccsn2)CNCNC1 + water, O                      oxime formation                                      -7.6
CNC1(C(=O)c2ccsn2)CNCNC1 + hydrogen, [H][H] = CNC1(C(O)c2ccsn2)CNCNC1                                    hydrogenation of the C=O bond                        -15.1
CNC1(C(=O)c2ccsn2)CNCNC1 + chlorine, ClCl = CNC1(C(=O)c2cc(Cl)sn2)CNCNC1 + hydrogen chloride, Cl         chlorination of the aromatic ring                    -24.6
NC(=O)Cc1ccco1 + chlorine, ClCl = NC(=O)Cc1ccc(Cl)o1 + hydrogen chloride, Cl                             chlorination of the aromatic ring                    -26.3
NC(=O)Cc1ccco1 + chlorine, ClCl = NC(=O)C(Cl)c1ccco1 + hydrogen chloride, Cl                             chlorination of a saturated carbon                   -25.4
NC(=O)Cc1ccco1 + water, O = ammonia, N + 2-carboxymethylfuran, O=C(O)Cc1ccco1                            hydrolysis of the C(=O)-N bond                       2.7
NC(=O)Cc1ccco1 + methane, C = 2-ethylfuran, CCc1ccco1 + formamide, NC=O                                  exchange of groups with methane                      8.5
NC(=O)Cc1ccco1 + nitric acid, O[N+](=O)[O-] = NC(=O)Cc1cc([N+](=O)[O-])co1 + water, O                    nitration of the aromatic ring with nitric acid      -26.2
NC(=O)Cc1ccco1 + methane, C = acetamide, CC(N)=O + 2-methylfuran, Cc1ccco1                               exchange of groups with methane                      2.3
NC(=O)Cc1ccco1 + nitric acid, O[N+](=O)[O-] = NC(=O)Cc1occc1[N+](=O)[O-] + water, O                      nitration of the aromatic ring with nitric acid      -28.9
NC(=O)Cc1ccco1 + chlorine, ClCl = NC(=O)Cc1occc1Cl + hydrogen chloride, Cl                               chlorination of the aromatic ring                    -26.5